Geometry and vibrations (calculated, isolated molecules, Å, at the energy minimum):

O=C(O)C/C(CO)=N\O, C4H7NO4

Harmonic vibrations (cm^-1): 44, 66, 114, 146, 229, 312, 330, 387, 414, 451, 474, 529, 557, 634, 661, 703, 892, 896, 955, 966, 1024, 1095, 1175, 1208, 1228, 1281, 1333, 1352, 1411, 1418, 1455, 1457, 1512, 1714, 1802, 3045, 3075, 3092, 3147, 3766, 3770, 3847
Zero-point energy: 77.1 kcal/mol
Entropy at 298.15 K (vibrations below 60 cm^-1 counted as 60): 399.3 J/(mol K)
Rotational constants (GHz): 1.928, 1.486, 0.990

16
O=C(O)C/C(CO)=N\O
C 0.8462 0.4716 0.1487
C 0.1605 -0.6130 -0.6259
H 1.5003 0.0305 0.9019
H -1.1123 -1.2224 1.3729
N -0.3898 -0.4305 -1.7634
O -0.2294 0.8935 -2.1971
C -0.1635 1.3109 0.8904
H 1.4356 1.1124 -0.5008
C 0.0234 -1.9732 -0.0120
H -0.3717 2.9779 1.6928
O 0.3190 2.5248 1.1921
H -0.6520 -2.5714 -0.6250
H -0.6884 0.8893 -3.0396
O -0.4071 -1.8783 1.3325
O -1.2657 0.9462 1.2149
H 0.9950 -2.4681 0.0177

O=C(O[C@H]1NCC[C@H]2CCC[C@H]21)c1cccnn1, C13H17N3O2

Harmonic vibrations (cm^-1): 20, 32, 58, 71, 104, 133, 156, 179, 209, 240, 278, 314, 331, 370, 381, 414, 433, 448, 495, 590, 631, 634, 656, 670, 722, 741, 769, 805, 817, 840, 845, 855, 881, 908, 915, 946, 970, 978, 988, 1019, 1022, 1032, 1040, 1052, 1063, 1066, 1091, 1100, 1112, 1153, 1166, 1174, 1181, 1201, 1214, 1225, 1233, 1256, 1274, 1302, 1309, 1321, 1328, 1340, 1348, 1355, 1366, 1394, 1402, 1409, 1420, 1431, 1475, 1485, 1491, 1496, 1502, 1513, 1524, 1601, 1624, 1765, 2939, 2985, 3034, 3042, 3046, 3060, 3066, 3072, 3088, 3090, 3095, 3102, 3122, 3194, 3211, 3227, 3535
Zero-point energy: 185.3 kcal/mol
Entropy at 298.15 K (vibrations below 60 cm^-1 counted as 60): 518.0 J/(mol K)
Rotational constants (GHz): 1.020, 0.210, 0.202

35
O=C(O[C@H]1NCC[C@H]2CCC[C@H]21)c1cccnn1
C 0.4863 -0.9758 -0.2334
H 2.4232 -1.4165 0.0763
O 0.9259 0.2851 -0.7810
H -1.1552 -0.1589 3.6673
C 0.7013 3.7685 -3.9521
C -1.1259 -2.0603 1.3962
H -2.3677 -2.1731 3.1990
C 0.1047 -2.5566 2.1526
H 2.1811 -3.0071 1.7659
H -1.1188 1.2676 1.1244
O -0.6226 0.1303 -2.4108
N 1.5697 -1.3912 0.6186
H -1.5010 -2.8679 0.7622
N 1.8335 2.5783 -1.7363
C -2.2041 -1.5254 2.3371
C -0.7812 0.3369 1.5772
H 2.2175 5.2525 -3.5296
H 0.2357 0.5006 1.9299
C 0.8128 2.0155 -2.3785
H -2.5390 0.5651 2.8821
H 0.3697 -1.8497 2.9415
C 0.2889 0.7063 -1.8634
C 1.7686 4.3125 -3.2411
H -0.1167 -3.5137 2.6281
N 2.3173 3.7389 -2.1716
H 1.0782 -3.4633 0.4613
C -0.7979 -0.8140 0.5582
H 0.3157 -1.6557 -1.0782
C 1.2937 -2.6934 1.2190
C -1.7077 -0.1208 2.7293
C 0.2001 2.5687 -3.5037
H 0.2947 4.2758 -4.8142
H -3.1489 -1.4507 1.7958
H -1.6086 -0.6606 -0.1557
H -0.6233 2.0520 -3.9726

O=C(O[C@H]1NCC[C@H]2CCC[C@@H]21)c1cccnn1, C13H17N3O2

Harmonic vibrations (cm^-1): 22, 31, 50, 57, 77, 125, 157, 177, 199, 228, 281, 320, 338, 370, 404, 425, 438, 468, 492, 516, 570, 616, 634, 640, 726, 737, 768, 769, 825, 844, 853, 883, 890, 899, 917, 952, 969, 978, 1003, 1011, 1021, 1028, 1035, 1058, 1064, 1099, 1112, 1115, 1142, 1152, 1163, 1168, 1174, 1198, 1212, 1227, 1230, 1257, 1278, 1289, 1307, 1319, 1327, 1337, 1345, 1360, 1369, 1376, 1392, 1408, 1419, 1424, 1475, 1483, 1493, 1496, 1500, 1502, 1522, 1601, 1625, 1781, 2974, 3004, 3017, 3035, 3040, 3040, 3067, 3070, 3072, 3093, 3101, 3106, 3121, 3194, 3211, 3227, 3489
Zero-point energy: 185.0 kcal/mol
Entropy at 298.15 K (vibrations below 60 cm^-1 counted as 60): 524.0 J/(mol K)
Rotational constants (GHz): 0.960, 0.205, 0.189

35
O=C(O[C@H]1NCC[C@H]2CCC[C@@H]21)c1cccnn1
H -3.3085 -0.6187 -0.5912
H -3.1457 -0.4125 -3.0352
H -1.5157 -1.8669 -1.8655
H 2.3593 1.2349 6.0855
H 1.9978 -0.9458 -1.2099
H -1.0460 -1.0671 0.4322
C 0.1929 0.1945 2.1285
N 1.8739 1.9367 2.3443
H -0.8447 -1.9621 -4.2117
H -1.5219 1.6787 -0.3735
H 1.8365 -1.4249 -3.5352
C 1.0343 -1.3639 -1.4930
O -0.5379 -0.6226 2.6294
C 2.9009 2.3914 4.3480
H -0.1681 -0.3403 -4.1149
H 0.6890 -0.1250 4.7223
N -1.8616 0.7716 -0.0698
H -2.0377 0.9506 -2.8880
O 0.2571 0.4898 0.8313
H -3.6805 1.0388 -1.0303
C 1.2939 0.6643 4.3028
H 1.0170 -2.8940 -3.0557
C 2.1964 1.4025 5.0314
H 0.8388 -2.2126 -0.8336
C 0.9835 -1.8085 -2.9788
H 3.6278 3.0144 4.8500
C -2.3523 0.0137 -2.4173
C -1.1660 -0.9233 -2.3075
C -0.1027 -0.3568 -1.3676
C -0.7228 -0.1245 -0.0138
N 2.7463 2.6518 3.0515
C 1.1752 0.9786 2.9483
C -0.3465 -1.2568 -3.5480
H 0.2208 0.6161 -1.7580
C -2.8829 0.2980 -1.0071

O=C(O[C@H]1NCC[C@@H]2CCC[C@H]21)c1cccnn1, C13H17N3O2

Harmonic vibrations (cm^-1): 20, 32, 56, 61, 85, 130, 151, 170, 215, 256, 282, 321, 332, 370, 403, 415, 437, 473, 483, 564, 582, 621, 634, 687, 714, 738, 758, 770, 787, 804, 850, 854, 884, 896, 916, 932, 944, 978, 988, 998, 1022, 1027, 1028, 1057, 1064, 1087, 1098, 1121, 1142, 1148, 1163, 1172, 1189, 1197, 1207, 1217, 1248, 1260, 1274, 1292, 1320, 1321, 1329, 1337, 1344, 1351, 1378, 1383, 1405, 1417, 1419, 1440, 1475, 1487, 1493, 1499, 1512, 1520, 1521, 1601, 1624, 1760, 3002, 3003, 3020, 3030, 3040, 3054, 3067, 3083, 3092, 3093, 3106, 3120, 3126, 3194, 3211, 3226, 3559
Zero-point energy: 185.2 kcal/mol
Entropy at 298.15 K (vibrations below 60 cm^-1 counted as 60): 521.2 J/(mol K)
Rotational constants (GHz): 0.775, 0.248, 0.235

35
O=C(O[C@H]1NCC[C@@H]2CCC[C@H]21)c1cccnn1
H 2.1060 -2.0784 -0.2044
C -2.7111 -0.7573 -0.8611
N -0.2044 3.8899 1.8789
C 1.5223 3.4174 3.4843
H -0.4641 -1.9673 1.3499
H -3.7634 -1.0229 -0.9504
C 1.5212 -1.3601 -0.7757
N -2.1554 -1.5444 0.2450
C -0.7718 -1.3522 0.5088
C -0.4883 -0.8206 -1.9288
H 0.7006 5.3510 2.9706
H 1.7183 -0.3707 -0.3602
C 1.4176 2.0783 3.1881
H 2.3258 -2.3132 -2.5708
C -1.9665 -1.0709 -2.1532
O -0.5363 0.0527 0.9028
N -0.3041 2.5947 1.5883
H 0.5498 -0.4577 -3.8232
C 1.8526 -1.3742 -2.2882
H -2.6493 0.3184 -0.6619
C 0.4997 -1.1993 -3.0273
H 0.1892 -2.1436 -3.4798
H -0.3495 0.2377 -1.6777
H -2.7005 -1.4228 1.0861
C 0.0240 -1.6369 -0.7463
C 0.3390 0.2669 1.8698
H 2.5508 -0.5786 -2.5412
H -2.1250 -2.1188 -2.4219
C 0.4773 1.7220 2.2205
C 0.6792 4.2849 2.7936
H 2.0147 1.3122 3.6587
H 2.2216 3.7921 4.2168
O 0.9864 -0.5802 2.4422
H -0.1480 -2.6957 -0.9699
H -2.3589 -0.4525 -2.9621

O=C(O[C@H]1NCC[C@@H]2CCC[C@@H]21)c1cccnn1, C13H17N3O2

Harmonic vibrations (cm^-1): 24, 33, 51, 62, 105, 128, 154, 173, 213, 243, 284, 314, 317, 370, 389, 419, 456, 470, 504, 548, 620, 634, 662, 684, 715, 735, 748, 770, 802, 804, 837, 854, 878, 900, 908, 946, 961, 975, 977, 1006, 1020, 1028, 1034, 1047, 1064, 1064, 1072, 1092, 1100, 1150, 1165, 1174, 1184, 1194, 1215, 1226, 1235, 1257, 1276, 1291, 1306, 1322, 1334, 1336, 1347, 1354, 1378, 1385, 1396, 1408, 1419, 1427, 1476, 1482, 1494, 1494, 1501, 1503, 1522, 1601, 1625, 1762, 3019, 3041, 3041, 3048, 3050, 3058, 3066, 3075, 3088, 3095, 3097, 3105, 3117, 3194, 3211, 3226, 3561
Zero-point energy: 185.2 kcal/mol
Entropy at 298.15 K (vibrations below 60 cm^-1 counted as 60): 519.6 J/(mol K)
Rotational constants (GHz): 0.930, 0.222, 0.213

35
O=C(O[C@H]1NCC[C@@H]2CCC[C@@H]21)c1cccnn1
H 0.0341 -0.0650 2.1960
C -4.2294 1.0430 0.2028
H 2.6566 -1.9195 -1.5134
C 2.3183 -1.4793 -0.5730
H 3.6300 0.5304 -1.8343
H 2.4610 1.8223 -1.5835
C -5.3464 0.8977 -0.5860
C 2.3942 0.9557 1.2758
N -4.1711 -0.7198 -1.9220
H 3.1886 -1.4340 0.0892
C 1.7796 -0.0729 -0.8278
H 2.1556 1.8118 1.9044
H 1.3884 -1.8713 2.0630
H 4.3837 0.6580 0.4325
N -3.0928 -0.5883 -1.1529
H -6.2539 1.4545 -0.4066
H 1.6283 -3.3503 0.2827
C 1.2479 -2.3535 0.0654
H -6.0935 -0.1736 -2.3105
H 1.0366 -0.1200 -1.6265
H 0.5909 1.4015 0.1941
C 3.5012 1.2665 0.2406
O -1.7623 1.2912 1.5152
H 2.7131 0.1519 1.9423
H 0.4077 -2.4697 -0.6213
C -3.1227 0.2607 -0.1284
C 0.2573 -0.4463 1.2009
O -0.9879 -0.5402 0.4584
C -1.8834 0.3993 0.7065
H -4.1743 1.7181 1.0430
C -5.2597 -0.0054 -1.6433
N 0.7183 -1.7995 1.3108
H 3.8195 2.3059 0.2882
C 2.8933 0.9264 -1.1348
C 1.1735 0.5143 0.4527

COC(=O)[C@H](N)C(=O)N(C(=O)CN)c1cnns1, C8H11N5O4S

Harmonic vibrations (cm^-1): 33, 45, 61, 64, 87, 102, 120, 122, 149, 156, 176, 191, 222, 256, 261, 291, 307, 314, 324, 350, 383, 433, 444, 500, 537, 556, 590, 606, 651, 683, 725, 750, 769, 806, 860, 877, 885, 890, 917, 952, 972, 1026, 1049, 1096, 1138, 1150, 1166, 1186, 1209, 1218, 1222, 1266, 1283, 1285, 1312, 1334, 1348, 1387, 1394, 1448, 1480, 1498, 1506, 1509, 1523, 1651, 1652, 1748, 1802, 1809, 3006, 3040, 3071, 3127, 3157, 3191, 3213, 3496, 3512, 3601, 3601
Zero-point energy: 134.6 kcal/mol
Entropy at 298.15 K (vibrations below 60 cm^-1 counted as 60): 575.9 J/(mol K)
Rotational constants (GHz): 0.594, 0.290, 0.240

29
COC(=O)[C@H](N)C(=O)N(C(=O)CN)c1cnns1
H -2.2312 -2.2297 2.1472
O -1.1552 -0.6390 -0.5067
C -0.2196 -0.0424 -0.9657
C -0.4956 1.3360 1.5450
H -0.7767 -0.2177 -4.2090
C -1.4666 0.2561 2.0014
C -0.2079 0.4805 -2.3806
H -0.2495 1.9020 2.4478
C 0.8549 0.7809 1.1046
C 2.1798 -0.2110 -0.6454
H -1.0219 -2.5788 3.4171
H 1.6382 -1.4012 -2.4130
C -1.6849 -1.8322 2.9979
N 3.7063 -1.2473 -2.0058
S 3.6975 0.1253 0.0529
N 4.5089 -0.7212 -1.1452
C 2.3931 -0.9925 -1.7575
O -2.6596 0.3705 1.9065
H 0.7868 0.8142 -2.6629
N -1.1106 2.1419 0.5070
O -0.8302 -0.7640 2.5622
H -2.1167 2.0345 0.5753
N 0.9419 0.2237 -0.1648
H -0.8604 1.3606 -2.3420
N -0.6495 -0.5797 -3.2745
H -2.3848 -1.4701 3.7454
H -0.8865 3.1176 0.6350
O 1.8451 0.9148 1.7886
H -1.5450 -0.9317 -2.9606